Calculated conformers (gas phase, atoms numbered as in the SMILES, hydrogens last, ±0.004 eV):

**C[Si](C)(C)[C@@H]1C[C@H](Cl)S[C@H]1NO**

conformer: shape | relative energy (eV)
- 1: C1-Si2-C5-C6 -161°; S9-C10-N11-O12 -58°; C10-N11-O12-H28 -124° | 0.000
- 2: C1-Si2-C5-C6 -35°; S9-C10-N11-O12 -161°; C10-N11-O12-H28 -125° | 0.003
- 3: C1-Si2-C5-C6 -33°; S9-C10-N11-O12 176°; C10-N11-O12-H28 124° | 0.041
- 4: C1-Si2-C5-C6 54°; S9-C10-N11-O12 73°; C10-N11-O12-H28 -109° | 0.060

**COC(=S)Cc1ccco1**

- 1: C1-O2-C3-S4 -2°; O2-C3-C5-C6 -81°; C3-C5-C6-C7 -96° | 0.000
- 2: C1-O2-C3-S4 178°; O2-C3-C5-C6 -74°; C3-C5-C6-C7 -31° | 0.311
- 3: C1-O2-C3-S4 -175°; O2-C3-C5-C6 88°; C3-C5-C6-C7 94° | 0.348

**NCN1CC[C@@H]2CCN[C@@](CO)(NO)[C@H]2[C@@H]1CCO**

- 1: H20-N1-C2-N3 85°; N1-C2-N3-C4 68°; N9-C10-C11-O12 -64°; C10-C11-O12-H36 47°; N9-C10-N13-O14 -61°; C2 on N3 axial; C7 on C6 equatorial; C10 on C15 equatorial; C17 on C16 equatorial; C5 on C6 equatorial; C11 on C10 equatorial; N13 on C10 axial; C16 on C15 equatorial; hydrogen bond O12-H···N9 2.27 Å | 0.000
- 2: H20-N1-C2-N3 -171°; N1-C2-N3-C4 101°; N9-C10-C11-O12 59°; C10-C11-O12-H36 179°; N9-C10-N13-O14 58°; C2 on N3 equatorial; C7 on C6 equatorial; C10 on C15 equatorial; C17 on C16 equatorial; C5 on C6 equatorial; C11 on C10 equatorial; N13 on C10 axial; C16 on C15 equatorial; hydrogen bond O19-H···N1 1.90 Å | 0.125
- 3: H20-N1-C2-N3 164°; N1-C2-N3-C4 -120°; N9-C10-C11-O12 -62°; C10-C11-O12-H36 46°; N9-C10-N13-O14 75°; C2 on N3 axial; C7 on C6 equatorial; C10 on C15 equatorial; C17 on C16 equatorial; C5 on C6 equatorial; C11 on C10 equatorial; N13 on C10 axial; C16 on C15 equatorial; hydrogen bond O12-H···N9 2.22 Å; hydrogen bond O19-H···N1 1.83 Å | 0.135
- 4: H20-N1-C2-N3 169°; N1-C2-N3-C4 80°; N9-C10-C11-O12 61°; C10-C11-O12-H36 -176°; N9-C10-N13-O14 63°; C2 on N3 axial; C7 on C6 equatorial; C10 on C15 equatorial; C17 on C16 equatorial; C5 on C6 equatorial; C11 on C10 equatorial; N13 on C10 axial; C16 on C15 equatorial | 0.158
- 5: H20-N1-C2-N3 61°; N1-C2-N3-C4 -132°; N9-C10-C11-O12 61°; C10-C11-O12-H36 180°; N9-C10-N13-O14 57°; C2 on N3 axial; C7 on C6 equatorial; C10 on C15 equatorial; C17 on C16 equatorial; C5 on C6 equatorial; C11 on C10 equatorial; N13 on C10 axial; C16 on C15 equatorial | 0.192

**C=CCC[C@@H](C)OC(=O)CF**

- 1: C1-C2-C3-C4 117°; C2-C3-C4-C5 -62°; C3-C4-C5-C6 180°; C4-C5-O7-C8 156°; C5-O7-C8-O9 1° | 0.000
- 2: C1-C2-C3-C4 118°; C2-C3-C4-C5 -180°; C3-C4-C5-C6 178°; C4-C5-O7-C8 154°; C5-O7-C8-O9 0° | 0.019
- 3: C1-C2-C3-C4 -119°; C2-C3-C4-C5 -176°; C3-C4-C5-C6 179°; C4-C5-O7-C8 106°; C5-O7-C8-O9 0° | 0.045
- 4: C1-C2-C3-C4 119°; C2-C3-C4-C5 174°; C3-C4-C5-C6 65°; C4-C5-O7-C8 156°; C5-O7-C8-O9 -1° | 0.050
- 5: C1-C2-C3-C4 -117°; C2-C3-C4-C5 176°; C3-C4-C5-C6 65°; C4-C5-O7-C8 154°; C5-O7-C8-O9 -1° | 0.054